# Electron affinities of radicals, computed (gas phase, 298.15 K, ±0.5 kcal/mol)

radical             anion                electron affinity (kcal/mol)
CSc1nc([NH])cs1     CSc1nc([NH-])cs1     35.7
CSc1nc([S])cs1      CSc1nc([S-])cs1      55.5
Cc1csc(C[O])n1      Cc1csc(C[O-])n1      56.5
Cc1csc(C([O])=O)n1  Cc1csc(C(=O)[O-])n1  89.8